Geometry (calculated, gas phase, Å, at the energy minimum)

**CC(=O)CC(=O)[C@@H](O)c1ccc(N)cc1, C11H13NO3**

Rotational constants (GHz): 0.839, 0.450, 0.342

28
C11H13NO3
C 2.1759 -2.2922 0.6561
C 2.3170 -0.8049 0.8179
O 2.5120 -0.2817 1.8920
C 2.2185 0.0102 -0.4587
C 1.9097 1.4734 -0.2515
O 2.5725 2.3413 -0.7766
C 0.6957 1.8615 0.5948
O 0.4381 3.2307 0.4246
C -0.5012 1.0228 0.2251
C -0.9062 -0.0400 1.0261
C -1.9677 -0.8553 0.6502
C -2.6557 -0.6137 -0.5389
N -3.6887 -1.4582 -0.9488
C -2.2558 0.4604 -1.3404
C -1.1931 1.2649 -0.9611
H 1.1435 -2.5151 0.3802
H 2.8120 -2.6507 -0.1529
H 2.4258 -2.7940 1.5852
H 1.4464 -0.4212 -1.0998
H 3.1692 -0.0669 -0.9888
H 0.9714 1.6412 1.6315
H 1.2232 3.5925 -0.0091
H -0.3939 -0.2298 1.9613
H -2.2747 -1.6738 1.2888
H -4.3541 -1.0270 -1.5683
H -4.1513 -1.9400 -0.1961
H -2.7847 0.6619 -2.2631
H -0.9036 2.1037 -1.5797

**CC(=O)C[C@@H](O)C(=O)CCl, C6H9ClO3**

Rotational constants (GHz): 1.651, 0.751, 0.676

19
C6H9ClO3
C 0.5650 -1.9581 1.8561
C 0.7220 -0.8982 0.8095
O 1.5314 0.0016 0.9022
C -0.2045 -0.9502 -0.3913
C -1.0802 0.2995 -0.4251
O -1.8866 0.3195 0.7245
C -0.2914 1.6000 -0.5052
O -0.5205 2.4828 0.2904
C 0.7562 1.8072 -1.5747
Cl 0.2704 1.1390 -3.1546
H 1.3081 -1.8360 2.6374
H 0.6462 -2.9469 1.4038
H -0.4402 -1.8753 2.2720
H -0.8599 -1.8182 -0.3488
H 0.3969 -1.0159 -1.2986
H -1.7023 0.2589 -1.3257
H -1.8086 1.2137 1.0864
H 0.9290 2.8706 -1.6940
H 1.6691 1.3062 -1.2643